Bonds broken and formed (computed, gas phase, 298.15 K, bond dissociation enthalpies in kcal/mol, from a machine-learned potential, ±0.5 kcal/mol):

O=C(CF)NCO + S → O=C(CF)NCS + O
Broken: C-O in O=C(CF)NCO 92.4, S-H in S 90.9
Formed: C-S in O=C(CF)NCS 68.6, O-H in O 118.6
ΔH = 183.3 - 187.2 = -3.9 kcal/mol